Calculated tautomeric equilibria (gas phase, 298.15 K, ±2 kJ/mol)

{"tautomer_a": "NC(O)=NOc1ccccc1", "tautomer_b": "NC(=O)NOc1ccccc1", "delta_h_a_to_b_kj_per_mol": -36, "delta_g_a_to_b_kj_per_mol": -37}
{"tautomer_a": "N=C(O)NOc1ccccc1", "tautomer_b": "NC(=O)NOc1ccccc1", "delta_h_a_to_b_kj_per_mol": -65, "delta_g_a_to_b_kj_per_mol": -66}
{"tautomer_a": "CC(O)=NCN(C)C(O)=CCN", "tautomer_b": "CC(=O)NCN(C)C(=O)CCN", "delta_h_a_to_b_kj_per_mol": -140, "delta_g_a_to_b_kj_per_mol": -147}
{"tautomer_a": "C=C(O)NCN(C)C(=O)CCN", "tautomer_b": "CC(=O)NCN(C)C(=O)CCN", "delta_h_a_to_b_kj_per_mol": -118, "delta_g_a_to_b_kj_per_mol": -123}
{"tautomer_a": "C=C(O)NCN(C)C(O)=CCN", "tautomer_b": "CC(=O)NCN(C)C(=O)CCN", "delta_h_a_to_b_kj_per_mol": -193, "delta_g_a_to_b_kj_per_mol": -200}
{"tautomer_a": "CC(=O)NCN(C)C(O)=CCN", "tautomer_b": "CC(=O)NCN(C)C(=O)CCN", "delta_h_a_to_b_kj_per_mol": -82, "delta_g_a_to_b_kj_per_mol": -86}
{"tautomer_a": "CC(C)CC(O)=Nc1cccc(C(C)(C)C)c1", "tautomer_b": "CC(C)CC(=O)Nc1cccc(C(C)(C)C)c1", "delta_h_a_to_b_kj_per_mol": -47, "delta_g_a_to_b_kj_per_mol": -47}
{"tautomer_a": "CC(C)C=C(O)Nc1cccc(C(C)(C)C)c1", "tautomer_b": "CC(C)CC(=O)Nc1cccc(C(C)(C)C)c1", "delta_h_a_to_b_kj_per_mol": -102, "delta_g_a_to_b_kj_per_mol": -101}
{"tautomer_a": "O=C1CC(CCO)=NO1", "tautomer_b": "OCCc1cc(O)on1", "delta_h_a_to_b_kj_per_mol": 24, "delta_g_a_to_b_kj_per_mol": 25}
{"tautomer_a": "O=c1cc(CCO)[nH]o1", "tautomer_b": "OCCc1cc(O)on1", "delta_h_a_to_b_kj_per_mol": 6, "delta_g_a_to_b_kj_per_mol": 6}
{"tautomer_a": "CCCC(O)C=[N+]([O-])O", "tautomer_b": "CCCC(O)C[N+](=O)[O-]", "delta_h_a_to_b_kj_per_mol": -53, "delta_g_a_to_b_kj_per_mol": -53}
{"tautomer_a": "CC(C(O)=NCCl)C(C)(C)C", "tautomer_b": "CC(C(=O)NCCl)C(C)(C)C", "delta_h_a_to_b_kj_per_mol": -59, "delta_g_a_to_b_kj_per_mol": -60}
{"tautomer_a": "CC(=C(O)NCCl)C(C)(C)C", "tautomer_b": "CC(C(=O)NCCl)C(C)(C)C", "delta_h_a_to_b_kj_per_mol": -116, "delta_g_a_to_b_kj_per_mol": -117}
{"tautomer_a": "Cc1ccc(CC(O)=NCCC#N)cc1", "tautomer_b": "Cc1ccc(CC(=O)NCCC#N)cc1", "delta_h_a_to_b_kj_per_mol": -62, "delta_g_a_to_b_kj_per_mol": -64}
{"tautomer_a": "Cc1ccc(C=C(O)NCCC#N)cc1", "tautomer_b": "Cc1ccc(CC(=O)NCCC#N)cc1", "delta_h_a_to_b_kj_per_mol": -100, "delta_g_a_to_b_kj_per_mol": -100}
{"tautomer_a": "C=C(O)CC(O)COO", "tautomer_b": "CC(=O)CC(O)COO", "delta_h_a_to_b_kj_per_mol": -47, "delta_g_a_to_b_kj_per_mol": -49}
{"tautomer_a": "CC(O)=CC(O)COO", "tautomer_b": "CC(=O)CC(O)COO", "delta_h_a_to_b_kj_per_mol": -38, "delta_g_a_to_b_kj_per_mol": -38}